Geometry of CC(C)C(=O)CC(=O)OC(F)(F)F, C7H9F3O3 (computed, gas phase, Å, at the energy minimum)

Rotational constants (GHz): 1.653, 0.387, 0.368

22
CC(C)C(=O)CC(=O)OC(F)(F)F
C -0.651 0.156 -1.142
H 2.401 2.310 0.775
O 0.448 -1.371 0.323
O -2.349 -1.497 -1.578
H 1.823 1.026 -1.269
F -4.547 -0.832 0.036
C -1.879 -0.660 -0.877
H 3.150 -1.044 -0.746
F -3.773 -0.474 2.006
H 1.456 1.186 1.756
H 0.651 2.233 0.583
C 3.005 -0.261 -0.004
C 0.522 -0.338 -0.299
C 1.544 1.638 0.768
H -0.839 1.208 -0.930
C -3.490 -0.981 0.818
H 3.877 0.391 -0.013
O -2.406 -0.289 0.348
C 1.750 0.547 -0.288
H 2.933 -0.736 0.972
F -3.238 -2.268 0.955
H -0.388 0.056 -2.194